Distorted molecules: calculated positions (Å) and forces (kJ/mol/Å, ±0.9); atoms in the order of the SMILES, hydrogens last

C=CCOC(=O)OCC(C)(C)C

Energy above the relaxed shape: 635.3 kJ/mol

28
positions, forces
C -2.472 2.227 4.039 -651.9 52.1 -213.1
C -1.739 2.240 2.970 646.0 2.9 175.6
C -1.880 2.540 1.559 -572.2 -276.7 46.4
O -1.724 1.334 0.785 254.4 55.9 44.7
C -0.349 1.231 0.521 -299.2 133.1 -1.5
O 0.469 2.032 0.777 203.8 212.7 149.3
O -0.217 0.252 -0.214 141.2 -594.2 -399.1
C 1.193 -0.197 -0.768 -205.6 72.5 360.1
C 1.152 -1.456 -1.546 -587.6 -182.2 26.1
C 0.231 -1.485 -2.857 -183.4 2076.0 1178.5
C 2.432 -1.726 -2.000 684.1 169.6 102.5
C 0.626 -2.692 -0.525 461.5 492.5 -114.3
H -3.659 2.354 3.678 256.0 -15.0 149.5
H -2.347 2.034 5.068 78.0 -17.5 58.4
H -0.623 2.126 3.256 -129.7 -6.3 -63.2
H -1.316 3.288 1.161 132.6 207.0 -67.2
H -2.995 2.633 1.454 81.3 92.0 -36.1
H 1.716 -0.316 0.241 -5.7 12.6 -170.0
H 1.501 0.644 -1.307 74.9 117.3 -70.0
H -0.867 -1.193 -2.471 198.8 -99.7 -80.0
H 0.191 -2.187 -3.302 -16.5 -1522.2 -1000.3
H 0.423 -0.356 -3.425 -6.1 -349.5 87.0
H 2.963 -0.849 -2.534 -117.5 -116.0 14.7
H 3.059 -1.667 -1.031 -10.3 -92.4 -132.6
H 2.622 -2.624 -2.552 -9.6 -47.9 -6.9
H -0.270 -2.414 -0.270 -480.3 124.8 165.0
H 0.603 -3.406 -1.189 13.8 -440.1 -247.6
H 1.302 -2.703 0.297 49.6 -61.7 44.4

CC#CCCO[N+](=O)[O-]

Energy above the relaxed shape: 21.9 kJ/mol

16
positions, forces
C 3.037 1.419 -1.332 23.4 -266.3 471.0
C 1.689 1.048 -0.807 58.8 41.5 -67.0
C 0.570 0.800 -0.434 -2.1 -0.8 2.0
C -0.775 0.446 0.014 2.7 -6.5 4.4
C -0.940 -1.067 0.019 -2.0 3.8 1.4
O -2.287 -1.453 0.345 -0.7 -1.3 0.8
N -2.571 -1.417 1.720 -2.8 1.0 -1.3
O -3.711 -1.692 1.964 1.4 -0.2 -0.8
O -1.674 -1.129 2.473 1.9 -0.1 1.4
H 3.629 0.472 -1.394 -37.7 78.5 -29.6
H 3.009 1.911 -2.204 -12.3 167.3 -297.1
H 3.545 2.004 -0.526 -32.1 -17.3 -83.7
H -0.949 0.836 1.016 -0.8 0.4 0.7
H -1.521 0.881 -0.651 0.5 1.4 -0.9
H -0.241 -1.543 0.701 0.7 -0.6 0.0
H -0.812 -1.474 -0.980 1.1 -0.6 -1.2

C=CC[C@@H](O)/C=C\C=O

Energy above the relaxed shape: 301.1 kJ/mol

19
positions, forces
C -0.367 -2.628 1.853 -139.9 436.2 -157.6
C -0.053 -1.201 1.726 91.8 -334.7 -88.8
C -0.537 -0.358 0.546 -192.3 -433.2 -125.8
C 0.539 -0.060 -0.603 -411.7 -642.8 165.6
O 0.744 -1.435 -1.106 77.4 108.8 -183.9
C -0.091 0.696 -1.658 191.8 -198.4 177.8
C -0.047 1.953 -1.632 -156.0 1004.3 -88.7
C 0.401 2.960 -0.510 131.4 -406.3 -61.5
O 0.821 2.539 0.553 -51.2 71.2 3.1
H 0.115 -3.255 2.577 0.3 -11.7 22.5
H -1.334 -3.008 1.272 236.0 70.3 119.5
H 0.842 -0.717 2.232 -113.7 -99.3 -13.7
H -1.529 -0.940 0.135 238.3 139.1 43.1
H -0.868 0.515 0.891 -129.3 361.5 142.5
H 1.270 0.261 0.014 306.6 162.8 66.8
H 0.877 -2.177 -0.510 -10.3 89.4 80.8
H -0.531 0.234 -2.437 -116.3 -185.5 -225.0
H -0.519 2.721 -2.459 85.1 -248.8 146.3
H 0.547 3.971 -0.809 -38.4 117.0 -22.9

CC#C/C=C\CC(C)C

Energy above the relaxed shape: 50.2 kJ/mol

23
positions, forces
C -2.619 -2.956 0.776 -124.8 42.8 73.4
C -2.277 -1.554 0.917 124.5 504.0 30.9
C -1.992 -0.319 0.993 -90.2 -451.1 -25.1
C -1.653 1.060 1.112 173.4 -61.3 -28.9
C -0.394 1.561 1.013 -66.1 -309.3 -31.9
C 0.837 0.746 0.735 5.8 -27.3 -27.7
C 1.459 1.049 -0.658 -11.8 65.4 40.6
C 0.508 0.698 -1.799 82.4 -76.0 146.8
C 2.789 0.335 -0.815 -35.1 -24.4 311.1
H -1.877 -3.450 0.200 46.5 -57.0 -56.6
H -3.616 -2.999 0.289 63.4 -35.2 25.4
H -2.674 -3.422 1.776 -6.9 6.6 -49.3
H -2.431 1.728 1.290 -123.5 94.1 28.2
H -0.266 2.570 1.117 25.5 239.3 23.9
H 1.582 0.961 1.516 -6.4 0.2 -22.5
H 0.630 -0.341 0.788 -9.7 48.5 2.2
H 1.633 2.144 -0.697 5.0 -40.3 1.6
H -0.394 1.218 -1.671 -124.3 67.6 -9.0
H 0.302 -0.359 -1.743 -21.5 -48.7 -6.8
H 0.945 0.893 -2.736 46.1 39.1 -114.6
H 2.656 -0.742 -0.759 -10.2 -15.8 -7.0
H 3.221 0.570 -1.716 117.8 55.0 -203.0
H 3.481 0.599 0.043 -59.8 -16.1 -101.9

N#CCO/C=C\CCO

Energy above the relaxed shape: 374.5 kJ/mol

18
positions, forces
N 0.804 2.485 -0.419 -329.1 1134.6 1014.1
C 1.060 1.699 -1.078 267.5 -1217.0 -1192.5
C 1.029 0.601 -2.234 -85.0 271.8 223.9
O 0.921 -0.598 -1.687 -319.9 -331.6 171.6
C -0.497 -0.879 -1.342 333.8 10.5 -111.6
C -0.857 -1.152 -0.147 248.0 123.8 477.8
C 0.262 -0.829 1.125 -1025.7 -658.7 141.6
C -0.693 -0.086 2.172 690.7 -168.3 185.8
O -1.051 1.086 1.713 -35.1 374.8 -124.6
H 1.946 0.575 -2.659 272.0 66.9 -170.5
H 0.240 0.824 -2.935 -22.1 53.1 -14.2
H -1.106 -1.053 -2.142 -117.8 3.6 -233.8
H -1.874 -1.291 0.186 1.3 -33.7 -27.9
H 1.110 -0.538 0.765 468.2 245.9 -155.5
H 0.347 -1.928 1.575 35.6 211.5 -78.5
H 0.204 -0.070 3.055 -236.1 48.0 -109.3
H -1.544 -0.509 2.626 -67.6 -151.8 -5.8
H -0.260 1.507 1.330 -78.6 16.7 9.4

CC(=O)/C=C(\O)C(N)=O

Energy above the relaxed shape: 71.5 kJ/mol

16
positions, forces
C -1.135 -2.297 -1.431 -3.1 3.8 -5.3
C -0.766 -0.869 -1.159 31.8 -29.0 65.9
O -1.052 0.022 -1.965 20.8 100.9 9.0
C -0.061 -0.570 0.076 -37.1 2.1 -69.8
C 0.298 0.704 0.356 116.2 6.7 216.6
O 0.141 1.818 -0.282 -306.3 -145.9 -527.2
C 1.033 1.036 1.628 17.6 -71.9 52.6
N 1.327 2.346 1.761 11.4 9.0 17.8
O 1.321 0.176 2.437 10.4 -1.3 20.6
H -1.776 -2.670 -0.632 0.9 2.1 -1.3
H -1.646 -2.373 -2.385 -1.0 -1.6 -1.0
H -0.235 -2.913 -1.438 -0.6 2.0 -0.3
H 0.191 -1.340 0.785 3.1 5.4 4.0
H -0.436 1.362 -1.219 132.0 124.5 207.4
H 1.825 2.645 2.578 -0.7 -5.5 1.0
H 1.066 3.000 1.049 4.8 -1.5 10.1